Calculated forces (kcal/mol/Å, ±0.2) and positions (Å), a distorted molecule. Atoms in the order of the SMILES, hydrogens last

O=C(/C=C\CCO)CC(F)F:

Energy above the relaxed shape: 24.9 kcal/mol

atom Fx Fy Fz x y z
O1 18.7 -9.7 3.9 0.415 -1.111 1.030
C2 -11.6 4.1 6.7 0.834 -0.016 0.703
C3 -26.3 60.5 -6.4 -0.058 0.960 0.107
C4 -1.0 -24.0 -6.7 -1.183 0.731 -0.621
C5 38.0 18.4 -73.0 -1.723 -0.670 -0.985
C6 18.1 110.9 14.9 -2.821 -1.201 -0.111
O7 -15.3 -7.5 23.7 -2.431 -1.215 1.216
C8 -50.4 -56.6 -85.0 2.261 0.477 1.042
C9 41.5 12.2 -28.5 3.028 0.822 -0.184
F10 -2.2 15.2 15.1 2.961 -0.201 -1.109
F11 0.2 -24.6 18.7 2.612 1.976 -0.840
H12 -1.3 -33.0 -16.0 0.169 2.044 0.366
H13 8.1 -5.7 15.8 -1.731 1.563 -1.093
H14 6.1 4.0 52.4 -2.054 -0.655 -2.126
H15 -16.3 2.9 10.6 -0.835 -1.341 -1.044
H16 -29.3 -95.2 -27.6 -3.114 -2.061 -0.507
H17 5.1 -8.4 4.9 -3.671 -0.494 -0.204
H18 10.5 -2.9 -4.2 -1.490 -1.364 1.286
H19 29.3 -26.6 29.3 2.681 -0.366 1.472
H20 -0.4 69.5 59.5 2.127 1.290 1.605
H21 -21.6 -3.5 -8.2 4.112 0.983 0.061